Vibrations of CC(=O)N[C@H]1CCC[C@@H](S[C@]23CCS[C@@H]2CCS3)C1, C14H23NOS3, computed (isolated molecules, harmonic):

Frequencies (harmonic, cm-1): 9, 28, 45, 49, 71, 72, 86, 97, 131, 157, 169, 177, 208, 231, 269, 282, 293, 301, 351, 367, 376, 381, 410, 448, 451, 468, 486, 510, 519, 538, 606, 630, 657, 687, 695, 772, 792, 815, 830, 835, 869, 871, 881, 925, 946, 956, 963, 976, 978, 993, 997, 1013, 1050, 1055, 1060, 1085, 1095, 1120, 1121, 1134, 1159, 1168, 1171, 1177, 1216, 1228, 1239, 1252, 1256, 1263, 1275, 1294, 1296, 1298, 1313, 1318, 1329, 1340, 1352, 1374, 1377, 1382, 1390, 1403, 1416, 1480, 1480, 1482, 1484, 1489, 1494, 1495, 1500, 1506, 1507, 1545, 1737, 3006, 3019, 3021, 3028, 3041, 3045, 3047, 3052, 3056, 3073, 3076, 3080, 3082, 3084, 3091, 3103, 3107, 3121, 3139, 3140, 3140, 3148, 3650
Zero-point energy: 940.4 kJ/mol
Entropy at 298.15 K (vibrations below 60 cm^-1 counted as 60): 615.4 J/(mol K)
Rotational constants (GHz): 0.479, 0.173, 0.143